Electron affinities of radicals (computed, gas phase, 298.15 K, ±0.5 kcal/mol)

radical	anion	electron affinity (kcal/mol)
[CH2]C(=O)c1cccnc1SC	[CH2-]C(=O)c1cccnc1SC	51.3
[NH]CCNC(=O)OCN	[NH-]CCNC(=O)OCN	33.7
NCC[N]C(=O)OCN	NCC[N-]C(=O)OCN	64.0